**Calculated proton affinities (isolated molecules, 298.15 K, from a machine-learned potential, ±0.02 eV)**

**CC(=O)NC(C)O[N+](=O)[O-]**

| ion formed | atom | proton affinity (eV) |
| --- | --- | --- |
| CC(=[OH+])NC(C)O[N+](=O)[O-] | O | 8.997 |

**CC(=O)OCCO[N+](=O)[O-]**

| ion formed | atom | proton affinity (eV) |
| --- | --- | --- |
| CC(=[OH+])OCCO[N+](=O)[O-] | O | 8.412 |
| CC(=O)[OH+]CCO[N+](=O)[O-] | O | 7.849 |

**CC(CCO)O[N+](=O)[O-]**

| ion formed | atom | proton affinity (eV) |
| --- | --- | --- |
| CC(CC[OH2+])O[N+](=O)[O-] | O | 8.365 |

**CC(CO)O[N+](=O)[O-]**

| ion formed | atom | proton affinity (eV) |
| --- | --- | --- |
| CC(C[OH2+])O[N+](=O)[O-] | O | 8.151 |